**Calculated bond dissociation enthalpy by substituent (gas phase, 298.15 K, ±0.5 kcal/mol)**

| substituent | molecule | product | bond dissociation enthalpy (kcal/mol) |
| --- | --- | --- | --- |
| mercapto | COC(=O)c1ccc2c(S)c[nH]c2c1 | COC(=O)c1ccc2c(S)[c][nH]c2c1 + [H] | 120.1 |
| acetamido | COC(=O)c1ccc2c(NC(C)=O)c[nH]c2c1 | COC(=O)c1ccc2c(NC(C)=O)[c][nH]c2c1 + [H] | 117.4 |
| methylsulfonyl | COC(=O)c1ccc2c(S(C)(=O)=O)c[nH]c2c1 | COC(=O)c1ccc2c(S(C)(=O)=O)[c][nH]c2c1 + [H] | 121.5 |
| chloro | COC(=O)c1ccc2c(Cl)c[nH]c2c1 | COC(=O)c1ccc2c(Cl)[c][nH]c2c1 + [H] | 120.9 |
| bromo | COC(=O)c1ccc2c(Br)c[nH]c2c1 | COC(=O)c1ccc2c(Br)[c][nH]c2c1 + [H] | 120.8 |
| fluoro | COC(=O)c1ccc2c(F)c[nH]c2c1 | COC(=O)c1ccc2c(F)[c][nH]c2c1 + [H] | 121.1 |
| methylthio | COC(=O)c1ccc2c(SC)c[nH]c2c1 | COC(=O)c1ccc2c(SC)[c][nH]c2c1 + [H] | 120.0 |
| acetoxy | COC(=O)c1ccc2c(OC(C)=O)c[nH]c2c1 | COC(=O)c1ccc2c(OC(C)=O)[c][nH]c2c1 + [H] | 120.0 |
| nitro | COC(=O)c1ccc2c([N+](=O)[O-])c[nH]c2c1 | COC(=O)c1ccc2c([N+](=O)[O-])[c][nH]c2c1 + [H] | 122.0 |
| cyclopropyl | COC(=O)c1ccc2c(C3CC3)c[nH]c2c1 | COC(=O)c1ccc2c(C3CC3)[c][nH]c2c1 + [H] | 119.2 |
| methoxycarbonyl | COC(=O)c1ccc2c(C(=O)OC)c[nH]c2c1 | COC(=O)c1ccc2c(C(=O)OC)[c][nH]c2c1 + [H] | 120.2 |
| aminomethyl | COC(=O)c1ccc2c(CN)c[nH]c2c1 | COC(=O)c1ccc2c(CN)[c][nH]c2c1 + [H] | 119.0 |

| substituent | molecule | product | bond dissociation enthalpy (kcal/mol) |
| --- | --- | --- | --- |
| bromo | N#CC(O)(CF)CBr | N#CC([O])(CF)CBr + [H] | 110.6 |
| 4-(trifluoromethyl)phenyl | N#CC(O)(CF)Cc1ccc(C(F)(F)F)cc1 | N#CC([O])(CF)Cc1ccc(C(F)(F)F)cc1 + [H] | 109.1 |
| cyano | N#CCC(O)(C#N)CF | N#CCC([O])(C#N)CF + [H] | 111.1 |
| trimethylsilyl | C[Si](C)(C)CC(O)(C#N)CF | C[Si](C)(C)CC([O])(C#N)CF + [H] | 109.2 |
| formyl | N#CC(O)(CF)CC=O | N#CC([O])(CF)CC=O + [H] | 111.9 |
| H | CC(O)(C#N)CF | CC([O])(C#N)CF + [H] | 110.3 |